Calculated tautomers (gas phase, 298.15 K, machine-learned potential, ±3 kJ/mol)

tautomer A: tautomer B; ΔH (A to B) (kJ/mol); ΔG (A to B) (kJ/mol); B at equilibrium (%)
COP(=O)(OC)c1cccc(C=C(C)O)c1: COP(=O)(OC)c1cccc(CC(C)=O)c1; -31; -33; >99
C=C(O)Cc1cccc(P(=O)(OC)OC)c1: COP(=O)(OC)c1cccc(CC(C)=O)c1; -48; -50; >99